Isomers (computed, isolated molecules, 298.15 K)

**C10H15N3O3S (±0.3 kcal/mol)**

{"isomer": "COC(=O)c1ncnn1[C@@H](O)[C@H]1CCCCS1", "enthalpy_above_the_lowest_of_these_kcal_per_mol": 0.5}
{"isomer": "COC(=O)c1ncnn1[C@@H](O)[C@@H]1CCCCS1", "enthalpy_above_the_lowest_of_these_kcal_per_mol": 0.0}

**C17H25N3OS (±0.3 kcal/mol)**

{"isomer": "CS[C@@H]1NCC[C@@H]1N[C@H]1C[C@@H](/C=N/c2ccccc2)CCO1", "enthalpy_above_the_lowest_of_these_kcal_per_mol": 0.7}
{"isomer": "CS[C@@H]1NCC[C@H]1N[C@@H]1C[C@H](/C=N/c2ccccc2)CCO1", "enthalpy_above_the_lowest_of_these_kcal_per_mol": 1.0}
{"isomer": "CS[C@@H]1NCC[C@@H]1N[C@H]1C[C@@H](/C=N\\c2ccccc2)CCO1", "enthalpy_above_the_lowest_of_these_kcal_per_mol": 3.9}
{"isomer": "CS[C@@H]1NCC[C@@H]1N[C@@H]1C[C@@H](/C=N/c2ccccc2)CCO1", "enthalpy_above_the_lowest_of_these_kcal_per_mol": 0.0}

**C16H17NO (±0.3 kcal/mol)**

{"isomer": "COc1ccc(/C=N\\Cc2ccc(C)cc2)cc1", "enthalpy_above_the_lowest_of_these_kcal_per_mol": 5.2}
{"isomer": "COc1ccc(/C=N/Cc2ccc(C)cc2)cc1", "enthalpy_above_the_lowest_of_these_kcal_per_mol": 0.0}

**C11H23N3OS2Si (±0.3 kcal/mol)**

{"isomer": "CNC[Si](C)(C)[C@@H]1CS[C@@H]2N[C@@H](C(N)=O)C[C@@]12S", "enthalpy_above_the_lowest_of_these_kcal_per_mol": 9.0}
{"isomer": "CNC[Si](C)(C)[C@@H]1CS[C@@H]2N[C@H](C(N)=O)C[C@@]12S", "enthalpy_above_the_lowest_of_these_kcal_per_mol": 10.8}
{"isomer": "CNC[Si](C)(C)[C@@H]1CS[C@@H]2N[C@@H](C(N)=O)C[C@]12S", "enthalpy_above_the_lowest_of_these_kcal_per_mol": 0.0}
{"isomer": "CNC[Si](C)(C)[C@@H]1CS[C@H]2N[C@@H](C(N)=O)C[C@@]21S", "enthalpy_above_the_lowest_of_these_kcal_per_mol": 13.1}

**C9H9ClN2O (±0.2 kcal/mol)**

{"isomer": "O=C(CCCl)/N=C/c1ccncc1", "enthalpy_above_the_lowest_of_these_kcal_per_mol": 0.0}
{"isomer": "O=C(CCCl)/N=C\\c1ccncc1", "enthalpy_above_the_lowest_of_these_kcal_per_mol": 3.1}

**C10H9F3OS (±0.2 kcal/mol)**

{"isomer": "FC(F)(F)O/C(=C/c1cccs1)C1CC1", "enthalpy_above_the_lowest_of_these_kcal_per_mol": 2.5}
{"isomer": "FC(F)(F)O/C(=C\\c1cccs1)C1CC1", "enthalpy_above_the_lowest_of_these_kcal_per_mol": 0.0}

**C14H14N4O4 (±0.9 kcal/mol)**

{"isomer": "Oc1nc2c(o1)C[C@@H]1C[C@H](C#Cc3conn3)C[C@H]1[C@@H](O)N2", "enthalpy_above_the_lowest_of_these_kcal_per_mol": 52.8}
{"isomer": "NC[C@@]1(C(=O)c2ncno2)CO[C@H]1NC(=O)c1ccccc1", "enthalpy_above_the_lowest_of_these_kcal_per_mol": 18.0}
{"isomer": "C=CC[C@@H](c1nc[nH]n1)c1ccccc1C(=O)OC[N+](=O)[O-]", "enthalpy_above_the_lowest_of_these_kcal_per_mol": 47.6}
{"isomer": "CCOc1c(C(=O)Nc2ccncc2)cnnc1C(=O)OC", "enthalpy_above_the_lowest_of_these_kcal_per_mol": 0.0}

**C7H11NO (±0.19 kcal/mol)**

{"isomer": "CO/C=C/C=N/C1CC1", "enthalpy_above_the_lowest_of_these_kcal_per_mol": 0.0}
{"isomer": "CO/C=C\\C=N\\C1CC1", "enthalpy_above_the_lowest_of_these_kcal_per_mol": 2.3}
{"isomer": "CO/C=C\\C=N/C1CC1", "enthalpy_above_the_lowest_of_these_kcal_per_mol": 5.6}
{"isomer": "CO/C=C/C=N\\C1CC1", "enthalpy_above_the_lowest_of_these_kcal_per_mol": 3.1}